**Proton affinity by substituent (calculated, isolated molecules, 298.15 K, from a machine-learned potential, ±0.02 eV)**

substituent,molecule,product,proton affinity (eV)
trifluoromethoxy,CC(=O)CC(O)(C#N)OC(F)(F)F,CC(=O)CC(O)(C#[NH+])OC(F)(F)F,7.910
H,CC(=O)CC(O)C#N,CC(=O)CC(O)C#[NH+],8.286
chloromethyl,CC(=O)CC(O)(C#N)CCl,CC(=O)CC(O)(C#[NH+])CCl,8.309
carbamoyl,CC(=O)CC(O)(C#N)C(N)=O,CC(=O)CC(O)(C#[NH+])C(N)=O,8.349
vinyl,C=CC(O)(C#N)CC(C)=O,C=CC(O)(C#[NH+])CC(C)=O,8.416
trimethylsilyl,CC(=O)CC(O)(C#N)[Si](C)(C)C,CC(=O)CC(O)(C#[NH+])[Si](C)(C)C,8.693